Calculated geometry (isolated molecules, Å, at the energy minimum)

23
C9H11NO2
C 1.499 0.407 -1.170
C 2.575 -1.460 -0.635
H -0.807 2.948 2.110
H 3.227 -2.292 -0.439
H -0.374 -2.352 1.471
C -0.802 -0.320 -0.310
C -0.994 2.001 1.615
C -0.860 2.168 0.126
C 0.624 -0.473 -0.594
H 3.696 0.150 -1.574
C -1.361 1.020 -0.735
H -1.978 1.611 1.873
N -1.607 -1.134 0.257
H -0.775 -3.047 -0.095
H -1.120 1.246 -1.772
H 1.263 1.397 -1.520
H -0.264 1.263 1.953
O -0.378 3.162 -0.372
C -1.161 -2.439 0.722
H -2.442 0.954 -0.620
O 1.284 -1.624 -0.261
C 2.768 -0.239 -1.194
H -2.013 -2.947 1.166

Structure: C/N=C(/CC(C)=O)c1ccco1

34
C12H18N2OS
C -2.543 -0.387 -0.644
H 2.077 2.914 0.731
N -1.694 -0.512 0.416
H 4.188 1.620 0.483
H 0.671 1.024 1.477
H 0.551 0.144 -1.445
C -4.431 0.061 -2.112
H -3.335 -0.917 -3.693
C 0.331 -1.749 1.298
C 3.260 -0.201 -0.187
C 0.758 1.239 0.408
H 3.144 0.865 1.677
S -4.092 0.406 -0.455
C -3.380 -0.592 -2.665
H 0.023 -1.380 2.274
H -1.269 0.052 2.377
C 2.074 1.972 0.180
C -2.016 0.234 1.614
H 1.947 -1.742 -0.891
C 1.933 -0.928 -0.155
C 3.242 1.095 0.614
H 3.487 0.024 -1.233
H -2.061 1.311 1.428
O 1.722 -1.485 1.148
H -0.092 1.868 0.136
N -2.304 -0.840 -1.846
H -0.535 -1.775 -0.668
H -2.983 -0.091 2.004
C 0.697 -0.065 -0.384
H -5.358 0.361 -2.568
H 4.037 -0.877 0.172
C -0.371 -1.045 0.122
H 2.178 2.223 -0.881
H 0.146 -2.825 1.269

Structure: CN(c1nccs1)[C@@H]1CO[C@@H]2CCCC[C@H]12

34
C12H18N2OS
C 1.250 -0.673 1.599
C 1.187 1.625 -0.410
H -0.128 3.297 -0.764
H 0.084 4.239 1.553
C -0.521 0.832 1.315
H 1.225 2.965 1.953
H -1.174 -3.401 1.004
C -1.123 -2.312 0.956
H 2.273 -0.293 1.618
H 2.088 1.435 0.183
H 1.234 -1.629 2.123
C -0.794 2.279 1.676
O 0.397 0.259 2.261
H -0.637 0.551 -0.838
H -1.465 0.278 1.374
H 1.587 -0.937 -0.534
H -1.041 2.330 2.737
C 0.361 3.208 1.330
H -0.824 -1.940 1.930
H 0.262 -2.082 -4.459
H -2.124 -1.932 0.731
C -1.207 -3.256 -3.399
C -0.397 -2.253 -1.337
H -1.685 2.594 1.123
N 0.264 -1.782 -2.363
H 1.531 3.751 -0.408
H -1.712 -3.816 -4.165
S -1.645 -3.410 -1.737
C 0.762 -0.785 0.159
N -0.153 -1.908 -0.043
C 0.117 0.592 -0.052
C -0.194 -2.363 -3.522
H 1.465 1.485 -1.455
C 0.737 3.054 -0.138

Structure: CN(c1nccs1)[C@@H]1CO[C@H]2CCCC[C@H]21

21
C9H8N2O2
O -2.697 3.203 1.378
H -1.372 2.676 -0.531
H 3.194 -1.365 -1.697
H 0.094 1.200 -1.896
H -1.517 -0.288 2.536
O -2.684 1.746 2.981
C -0.253 0.871 -0.925
N -2.360 2.137 1.870
C -1.068 1.704 -0.175
C 0.119 -0.385 -0.445
C 2.522 -0.784 -1.069
C 1.066 -1.225 -1.277
C -1.152 0.018 1.568
C -1.500 1.260 1.065
N 0.850 -3.775 -0.706
C -0.339 -0.806 0.801
H -0.070 -1.785 1.173
H 2.809 -0.920 -0.028
C 0.932 -2.653 -0.972
H 0.805 -1.099 -2.329
H 2.622 0.270 -1.321

Structure: C[C@@H](C#N)c1ccc([N+](=O)[O-])cc1